**Tautomers, computed (isolated molecules, 298.15 K, ±0.5 kcal/mol)**

tautomer A: tautomer B; ΔH (A to B) (kcal/mol); ΔG (A to B) (kcal/mol); B at equilibrium (%)
C=C(O)C1=CCC=NC1=O: CC(=O)c1cccnc1O; -35.1; -34.5; >99
C=C(O)C1C=CC=NC1=O: CC(=O)c1cccnc1O; -39.0; -38.6; >99
C=C(O)c1cccnc1O: CC(=O)c1cccnc1O; -14.3; -14.3; >99
C=C(O)c1cccnc1S: CC(=O)c1cccnc1S; -11.4; -11.4; >99
CC(=O)c1ccc[nH]c1=S: CC(=O)c1cccnc1S; -1.8; -1.7; 94
CC(=O)C1=CCC=NC1=S: CC(=O)c1cccnc1S; -26.9; -26.0; >99
C=C(O)c1ccc[nH]c1=S: CC(=O)c1cccnc1S; -9.7; -10.4; >99
C=C(O)c1ncccc1-c1ccccc1: CC(=O)c1ncccc1-c1ccccc1; -7.2; -8.3; >99